Calculated conformers (gas phase, atoms numbered as in the SMILES, hydrogens last, ±0.4 kJ/mol)

O=[N+]([O-])OCCc1ccco1:

conformer	shape	relative energy (kJ/mol)
1	O1-N2-O4-C5 -176°; N2-O4-C5-C6 78°; O4-C5-C6-C7 173°; C5-C6-C7-C8 111°	0.00
2	O1-N2-O4-C5 -180°; N2-O4-C5-C6 179°; O4-C5-C6-C7 -178°; C5-C6-C7-C8 -112°	0.64
3	O1-N2-O4-C5 -1°; N2-O4-C5-C6 -178°; O4-C5-C6-C7 67°; C5-C6-C7-C8 -116°	1.14
4	O1-N2-O4-C5 4°; N2-O4-C5-C6 80°; O4-C5-C6-C7 175°; C5-C6-C7-C8 -113°	1.24
5	O1-N2-O4-C5 -6°; N2-O4-C5-C6 -74°; O4-C5-C6-C7 -50°; C5-C6-C7-C8 -96°	3.19

O=[N+]([O-])OCCc1ccncc1:

conformer	shape	relative energy (kJ/mol)
1	O1-N2-O4-C5 176°; N2-O4-C5-C6 -79°; O4-C5-C6-C7 -179°; C5-C6-C7-C8 -86°	0.00
2	O1-N2-O4-C5 -180°; N2-O4-C5-C6 -180°; O4-C5-C6-C7 -180°; C5-C6-C7-C8 -88°	1.00
3	O1-N2-O4-C5 0°; N2-O4-C5-C6 -177°; O4-C5-C6-C7 68°; C5-C6-C7-C8 -89°	1.02
4	O1-N2-O4-C5 -174°; N2-O4-C5-C6 78°; O4-C5-C6-C7 60°; C5-C6-C7-C8 -88°	1.52
5	O1-N2-O4-C5 171°; N2-O4-C5-C6 -97°; O4-C5-C6-C7 64°; C5-C6-C7-C8 -88°	3.13

CP(C)CF:

conformer	shape	relative energy (kJ/mol)
1	C1-P2-C4-F5 51°	0.00
2	C1-P2-C4-F5 176°	7.99

FCCF:

conformer	shape	relative energy (kJ/mol)
1	F1-C2-C3-F4 72°	0.00
2	F1-C2-C3-F4 -180°	3.35